**Computed isomers (gas phase, 298.15 K)**

C13H22F3N5 (±0.3 kcal/mol):

isomer	relative enthalpy (kcal/mol)
C[C@H](c1nncnc1C(F)(F)F)[C@@H](N)N(C)CC(C)(C)C	0.0
C[C@H](c1nncnc1C(F)(F)F)[C@H](N)N(C)CC(C)(C)C	0.9

C18H26O (±0.8 kcal/mol):

isomer	relative enthalpy (kcal/mol)
C=Cc1ccccc1C[C@]1(OCC)CCCC[C@@H]1C	0.0
COc1ccc(CCC[C@H]2CC[C@@H]3CC[C@@H]3C2)cc1	8.7

C13H19N5OS (±0.3 kcal/mol):

isomer	relative enthalpy (kcal/mol)
O=C(Nc1cncnn1)[C@H]1CCNCS[C@@H]2CCC[C@H]21	0.0
O=C(Nc1cncnn1)[C@H]1CCNCS[C@H]2CCC[C@@H]21	0.5
O=C(Nc1cncnn1)[C@H]1CCNCS[C@@H]2CCC[C@@H]21	0.7
O=C(Nc1cncnn1)[C@H]1CCNCS[C@H]2CCC[C@H]21	2.4

C8H13ClO (±0.5 kcal/mol):

isomer	relative enthalpy (kcal/mol)
CC(=O)[C@H]1CCCC[C@@H]1Cl	0.0
CC(=O)[C@H]1CCC[C@H](Cl)C1	0.1
CC(=O)[C@@H]1CC[C@@H](Cl)CC1	0.3
CC(=O)[C@H]1CC[C@@H](CCl)C1	6.3
O=C[C@@H]1CC[C@@H](CCl)CC1	8.2
OCCC1=CCC[C@H]1CCl	21.4
OCC[C@H]1CCC=C1CCl	23.0
COCC1=CCC[C@H]1CCl	31.8
OCC/C=C\[C@H]1C[C@@H]1CCl	44.7
OCC/C(=C\CCl)C1CC1	45.7
OCC/C=C(\CCl)C1CC1	46.2
COC/C=C/[C@H]1C[C@H]1CCl	56.1